Calculated electron affinities of radicals (gas phase, 298.15 K, from a machine-learned potential, ±3 kJ/mol)

{"radical": "[CH2]S(=O)(=O)c1ccc(C(=O)OC)c(S)c1", "anion": "[CH2-]S(=O)(=O)c1ccc(C(=O)OC)c(S)c1", "electron_affinity_kj_per_mol": 259}
{"radical": "COc1ccc([CH]C(=O)C(=O)CC#N)cc1", "anion": "COc1ccc([CH-]C(=O)C(=O)CC#N)cc1", "electron_affinity_kj_per_mol": 270}
{"radical": "COC(=O)c1ccc(S(C)(=O)=O)cc1[S]", "anion": "COC(=O)c1ccc(S(C)(=O)=O)cc1[S-]", "electron_affinity_kj_per_mol": 296}
{"radical": "COc1ccc(CC(=O)C(=O)[CH]C#N)cc1", "anion": "COc1ccc(CC(=O)C(=O)[CH-]C#N)cc1", "electron_affinity_kj_per_mol": 324}